Computed bond strengths (isolated molecules, 298.15 K, some bonds left out, ±2 kJ/mol):

NC(=O)c1cc(C(=O)O)nc(C(F)(F)F)n1:

bond: radicals formed | bond dissociation enthalpy (kJ/mol)
C-H: NC(=O)c1[c]c(C(=O)O)nc(C(F)(F)F)n1 + [H] | 502.7
N-H: [NH]C(=O)c1cc(C(=O)O)nc(C(F)(F)F)n1 + [H] | 494.4
C-F: NC(=O)c1cc(C(=O)O)nc([C](F)F)n1 + [F] | 488.2
O-H: NC(=O)c1cc(C([O])=O)nc(C(F)(F)F)n1 + [H] | 473.0
C-O: NC(=O)c1cc([C]=O)nc(C(F)(F)F)n1 + [OH] | 467.8
C-N: [NH2] + O=[C]c1cc(C(=O)O)nc(C(F)(F)F)n1 | 445.1
C-C: NC(=O)c1cc(C(=O)O)n[c]n1 + F[C](F)F | 432.8
C-C: NC(=O)c1c[c]nc(C(F)(F)F)n1 + O=[C]O | 415.3
C-C: N[C]=O + O=C(O)c1c[c]nc(C(F)(F)F)n1 | 414.6

NC(=O)c1cc(C=O)nc(CO)n1:

C-H: NC(=O)c1[c]c(C=O)nc(CO)n1 + [H] | 499.7
N-H: [NH]C(=O)c1cc(C=O)nc(CO)n1 + [H] | 490.5
O-H: NC(=O)c1cc(C=O)nc(C[O])n1 + [H] | 452.7
C-C: NC(=O)c1cc(C=O)n[c]n1 + [CH2]O | 420.0
C-C: N[C]=O + O=Cc1c[c]nc(CO)n1 | 410.4
C-C: NC(=O)c1c[c]nc(CO)n1 + [CH]=O | 384.1
C-O: [CH2]c1nc(C=O)cc(C(N)=O)n1 + [OH] | 354.5
C-H: NC(=O)c1cc(C=O)nc([CH]O)n1 + [H] | 332.5

NC(=O)c1cc(C=O)nc(S)n1:

C-H: NC(=O)c1[c]c(C=O)nc(S)n1 + [H] | 500.0
C-N: [NH2] + O=[C]c1cc(C=O)nc(S)n1 | 444.2
C-C: N[C]=O + O=Cc1c[c]nc(S)n1 | 410.9
C-C: NC(=O)c1c[c]nc(S)n1 + [CH]=O | 383.1
S-H: NC(=O)c1cc(C=O)nc([S])n1 + [H] | 376.5
C-S: NC(=O)c1cc(C=O)n[c]n1 + [SH] | 367.5